## Electron affinities of radicals (calculated, isolated molecules, 298.15 K, ±0.5 kcal/mol)

| radical | anion | electron affinity (kcal/mol) |
| --- | --- | --- |
| [NH]CC1CCN(F)C1 | [NH-]CC1CCN(F)C1 | 27.2 |
| [O]C(=O)CCC(O)F | O=C([O-])CCC(O)F | 95.9 |
| O=C(O)[CH]CC(O)F | O=C(O)[CH-]CC(O)F | 54.2 |